**Conformers (calculated, gas phase, atoms numbered as in the SMILES, hydrogens last, from a machine-learned potential, ±0.004 eV)**

C[S@](=O)C[C@@H](O)[C@@H](O)CN:

conformer: shape | relative energy (eV)
- 1: C1-S2-C4-C5 -174°; S2-C4-C5-O6 176°; C4-C5-O6-H17 167°; C4-C5-C7-O8 -173°; C5-C7-O8-H19 157°; hydrogen bond O6-H···O8 2.12 Å; hydrogen bond O8-H···N10 2.07 Å | 0.000
- 2: C1-S2-C4-C5 63°; S2-C4-C5-O6 -67°; C4-C5-O6-H17 108°; C4-C5-C7-O8 -80°; C5-C7-O8-H19 71°; hydrogen bond O6-H···O8 2.08 Å; hydrogen bond O8-H···O3 1.75 Å | 0.003
- 3: C1-S2-C4-C5 -176°; S2-C4-C5-O6 136°; C4-C5-O6-H17 83°; C4-C5-C7-O8 -65°; C5-C7-O8-H19 99°; hydrogen bond O6-H···O8 2.18 Å; hydrogen bond O8-H···N10 2.03 Å; hydrogen bond N10-H···O3 2.02 Å | 0.006
- 4: C1-S2-C4-C5 76°; S2-C4-C5-O6 70°; C4-C5-O6-H17 -60°; C4-C5-C7-O8 -179°; C5-C7-O8-H19 43°; hydrogen bond O6-H···O3 1.91 Å; hydrogen bond O8-H···O6 2.17 Å | 0.035
- 5: C1-S2-C4-C5 76°; S2-C4-C5-O6 70°; C4-C5-O6-H17 -57°; C4-C5-C7-O8 60°; C5-C7-O8-H19 -180°; hydrogen bond O6-H···O3 1.91 Å | 0.073

CNC[C@H](Oc1cnno1)C(=O)O:

- 1: C1-N2-C3-C4 -95°; N2-C3-C4-O5 63°; C3-C4-O5-C6 166°; C4-O5-C6-C7 6°; C3-C4-C11-O12 -130°; hydrogen bond O13-H···N2 1.77 Å | 0.000
- 2: C1-N2-C3-C4 -61°; N2-C3-C4-O5 -57°; C3-C4-O5-C6 166°; C4-O5-C6-C7 0°; C3-C4-C11-O12 103° | 0.054
- 3: C1-N2-C3-C4 65°; N2-C3-C4-O5 -173°; C3-C4-O5-C6 172°; C4-O5-C6-C7 176°; C3-C4-C11-O12 -73° | 0.073
- 4: C1-N2-C3-C4 175°; N2-C3-C4-O5 62°; C3-C4-O5-C6 83°; C4-O5-C6-C7 -178°; C3-C4-C11-O12 -61° | 0.080
- 5: C1-N2-C3-C4 66°; N2-C3-C4-O5 51°; C3-C4-O5-C6 161°; C4-O5-C6-C7 174°; C3-C4-C11-O12 -57° | 0.087

CS(=O)(=O)CO/C=C/N:

- 1: C1-S2-C5-O6 -58°; S2-C5-O6-C7 -86°; C5-O6-C7-C8 -131°; C7-C8-N9-H17 142° | 0.000
- 2: C1-S2-C5-O6 -52°; S2-C5-O6-C7 -97°; C5-O6-C7-C8 28°; C7-C8-N9-H17 -14° | 0.032
- 3: C1-S2-C5-O6 -56°; S2-C5-O6-C7 -177°; C5-O6-C7-C8 -2°; C7-C8-N9-H17 -11° | 0.077
- 4: C1-S2-C5-O6 -54°; S2-C5-O6-C7 -166°; C5-O6-C7-C8 -123°; C7-C8-N9-H17 16° | 0.106
- 5: C1-S2-C5-O6 57°; S2-C5-O6-C7 -99°; C5-O6-C7-C8 3°; C7-C8-N9-H17 134° | 0.151

CS(=O)(=O)CO/C=C\N:

- 1: C1-S2-C5-O6 -56°; S2-C5-O6-C7 -138°; C5-O6-C7-C8 73°; C7-C8-N9-H17 159°; hydrogen bond N9-H···O3 2.08 Å | 0.000
- 2: C1-S2-C5-O6 -56°; S2-C5-O6-C7 -84°; C5-O6-C7-C8 -147°; C7-C8-N9-H17 -148° | 0.015
- 3: C1-S2-C5-O6 42°; S2-C5-O6-C7 70°; C5-O6-C7-C8 -155°; C7-C8-N9-H17 -151° | 0.022
- 4: C1-S2-C5-O6 -60°; S2-C5-O6-C7 179°; C5-O6-C7-C8 -148°; C7-C8-N9-H17 -23° | 0.117

COC/C=C\C=N/C1CCC1:

- 1: C1-O2-C3-C4 179°; O2-C3-C4-C5 148°; C4-C5-C6-N7 176°; C6-N7-C8-C9 -177° | 0.000
- 2: C1-O2-C3-C4 180°; O2-C3-C4-C5 -151°; C4-C5-C6-N7 -177°; C6-N7-C8-C9 180° | 0.001
- 3: C1-O2-C3-C4 -177°; O2-C3-C4-C5 -139°; C4-C5-C6-N7 -180°; C6-N7-C8-C9 81° | 0.004

CC(=O)/C=C/[C@H]1C[C@H]1[N+](=O)[O-]:

- 1: C1-C2-C4-C5 176°; C4-C5-C6-C7 5°; C7-C8-N9-O10 6° | 0.000
- 2: C1-C2-C4-C5 5°; C4-C5-C6-C7 36°; C7-C8-N9-O10 18° | 0.000